## Electron affinities of radicals, calculated (gas phase, 298.15 K, machine-learned potential, ±0.5 kcal/mol)

{"radical": "COC[CH]C(=O)C=[N+]=[N-]", "anion": "COC[CH-]C(=O)C=[N+]=[N-]", "electron_affinity_kcal_per_mol": 55.4}
{"radical": "NC(=O)CC(=O)C=CC[S]", "anion": "NC(=O)CC(=O)C=CC[S-]", "electron_affinity_kcal_per_mol": 64.1}
{"radical": "NC(=O)[CH]C(=O)C=CCS", "anion": "NC(=O)[CH-]C(=O)C=CCS", "electron_affinity_kcal_per_mol": 71.2}
{"radical": "[NH]C(=O)CC(=O)C=CCS", "anion": "[NH-]C(=O)CC(=O)C=CCS", "electron_affinity_kcal_per_mol": 76.2}